Bond lengths and angles, computed (isolated molecules, atoms numbered as in the SMILES, hydrogens last)

C=C/C=C(/NC(C)=O)C(=O)[SiH3]:

| bond | length (Å) |
| --- | --- |
| C1=C2 | 1.342 |
| C2-C3 | 1.445 |
| C3=C4 | 1.357 |
| C4-N5 | 1.396 |
| N5-C6 | 1.368 |
| C6-C7 | 1.509 |
| C6=O8 | 1.217 |
| C4-C9 | 1.490 |
| C9=O10 | 1.231 |
| C9-Si11 | 1.917 |

| angle | value (degrees) |
| --- | --- |
| C1-C2-C3 | 121.3 |
| C2-C3-C4 | 127.8 |
| C3-C4-N5 | 123.5 |
| C3-C4-C9 | 126.4 |
| N5-C4-C9 | 110.0 |
| C4-N5-C6 | 129.2 |
| N5-C6-C7 | 114.0 |
| N5-C6-O8 | 124.0 |
| C7-C6-O8 | 122.0 |
| C4-C9-O10 | 117.7 |
| C4-C9-Si11 | 128.7 |
| O10-C9-Si11 | 113.4 |

C=C/C=C\[C@H]1C[C@H]1Oc1ccccc1:

| bond | length (Å) |
| --- | --- |
| C1=C2 | 1.339 |
| C2-C3 | 1.453 |
| C3=C4 | 1.344 |
| C4-C5 | 1.470 |
| C5-C6 | 1.522 |
| C6-C7 | 1.481 |
| C7-O8 | 1.395 |
| O8-C9 | 1.369 |
| C9:C10 | 1.394 |
| C10:C11 | 1.386 |
| C11:C12 | 1.394 |
| C12:C13 | 1.387 |
| C13:C14 | 1.394 |
| C7-C5 | 1.514 |
| C14:C9 | 1.390 |

| angle | value (degrees) |
| --- | --- |
| C1-C2-C3 | 123.0 |
| C2-C3-C4 | 126.3 |
| C3-C4-C5 | 126.1 |
| C4-C5-C6 | 119.0 |
| C4-C5-C7 | 118.9 |
| C6-C5-C7 | 58.4 |
| C5-C6-C7 | 60.5 |
| C6-C7-O8 | 115.1 |
| C6-C7-C5 | 61.1 |
| O8-C7-C5 | 119.0 |
| C7-O8-C9 | 116.6 |
| O8-C9-C10 | 115.5 |
| O8-C9-C14 | 124.1 |
| C10-C9-C14 | 120.4 |

O=Cc1nc(Br)c(OCBr)c(CC(=O)[C@H]2CCCN2CO)n1:

| bond | length (Å) |
| --- | --- |
| O1=C2 | 1.203 |
| C2-C3 | 1.500 |
| C3:N4 | 1.331 |
| N4:C5 | 1.323 |
| C5-Br6 | 1.884 |
| C5:C7 | 1.386 |
| C7-O8 | 1.365 |
| O8-C9 | 1.397 |
| C9-Br10 | 1.955 |
| C7:C11 | 1.404 |
| C11-C12 | 1.498 |
| C12-C13 | 1.530 |
| C13=O14 | 1.210 |
| C13-C15 | 1.517 |
| C15-C16 | 1.527 |
| C16-C17 | 1.528 |
| C17-C18 | 1.526 |
| C18-N19 | 1.476 |
| N19-C20 | 1.434 |
| C20-O21 | 1.424 |
| C11:N22 | 1.330 |
| N22:C3 | 1.332 |
| N19-C15 | 1.462 |

| angle | value (degrees) |
| --- | --- |
| O1-C2-C3 | 123.7 |
| C2-C3-N4 | 114.4 |
| C2-C3-N22 | 118.6 |
| N4-C3-N22 | 126.9 |
| C3-N4-C5 | 116.1 |
| N4-C5-Br6 | 116.6 |
| N4-C5-C7 | 122.2 |
| Br6-C5-C7 | 121.1 |
| C5-C7-O8 | 124.4 |
| C5-C7-C11 | 116.9 |
| O8-C7-C11 | 118.2 |
| C7-O8-C9 | 117.0 |
| O8-C9-Br10 | 112.6 |
| C7-C11-C12 | 120.8 |

CC(=O)C#CCCCO:

| bond | length (Å) |
| --- | --- |
| C1-C2 | 1.503 |
| C2=O3 | 1.213 |
| C2-C4 | 1.453 |
| C4#C5 | 1.210 |
| C5-C6 | 1.460 |
| C6-C7 | 1.531 |
| C7-C8 | 1.511 |
| C8-O9 | 1.424 |

| angle | value (degrees) |
| --- | --- |
| C1-C2-O3 | 122.9 |
| C1-C2-C4 | 115.7 |
| O3-C2-C4 | 121.3 |
| C2-C4-C5 | 178.2 |
| C4-C5-C6 | 176.7 |
| C5-C6-C7 | 112.3 |
| C6-C7-C8 | 112.4 |
| C7-C8-O9 | 107.5 |

NS(=O)(=O)[C@H]1C[C@]2(C=O)[C@H](C(=O)O)C[C@H]12:

| bond | length (Å) |
| --- | --- |
| N1-S2 | 1.641 |
| S2=O3 | 1.427 |
| S2=O4 | 1.433 |
| S2-C5 | 1.766 |
| C5-C6 | 1.545 |
| C6-C7 | 1.563 |
| C7-C8 | 1.487 |
| C8=O9 | 1.217 |
| C7-C10 | 1.538 |
| C10-C11 | 1.504 |
| C11=O12 | 1.201 |
| C11-O13 | 1.344 |
| C10-C14 | 1.540 |
| C14-C15 | 1.554 |
| C15-C5 | 1.537 |
| C15-C7 | 1.571 |

| angle | value (degrees) |
| --- | --- |
| N1-S2-O3 | 108.8 |
| N1-S2-O4 | 107.2 |
| N1-S2-C5 | 103.0 |
| O3-S2-O4 | 121.3 |
| O3-S2-C5 | 107.6 |
| O4-S2-C5 | 107.5 |
| S2-C5-C6 | 112.8 |
| S2-C5-C15 | 110.6 |
| C6-C5-C15 | 89.7 |
| C5-C6-C7 | 90.5 |
| C6-C7-C8 | 114.7 |
| C6-C7-C10 | 114.8 |
| C6-C7-C15 | 87.8 |
| C8-C7-C10 | 116.8 |

c1nnc2c(NCCOc3cnc[nH]3)nncc2n1:

| bond | length (Å) |
| --- | --- |
| C1:N2 | 1.357 |
| N2:N3 | 1.309 |
| N3:C4 | 1.343 |
| C4:C5 | 1.440 |
| C5-N6 | 1.354 |
| N6-C7 | 1.449 |
| C7-C8 | 1.522 |
| C8-O9 | 1.432 |
| O9-C10 | 1.350 |
| C10:C11 | 1.368 |
| C11:N12 | 1.386 |
| N12:C13 | 1.306 |
| C13:N14 | 1.366 |
| C5:N15 | 1.316 |
| N15:N16 | 1.367 |
| N16:C17 | 1.304 |
| C17:C18 | 1.425 |
| C18:N19 | 1.344 |
| N19:C1 | 1.318 |
| C18:C4 | 1.392 |
| N14:C10 | 1.368 |

| angle | value (degrees) |
| --- | --- |
| N2-C1-N19 | 127.7 |
| C1-N2-N3 | 118.1 |
| N2-N3-C4 | 117.9 |
| N3-C4-C5 | 120.4 |
| N3-C4-C18 | 122.2 |
| C5-C4-C18 | 117.3 |
| C4-C5-N6 | 118.5 |
| C4-C5-N15 | 122.1 |
| N6-C5-N15 | 119.4 |
| C5-N6-C7 | 120.9 |
| N6-C7-C8 | 113.0 |
| C7-C8-O9 | 110.8 |
| C8-O9-C10 | 114.8 |
| O9-C10-C11 | 135.6 |